# Isomers, calculated (gas phase, 298.15 K)

## C14H16O3 (±1.1 kJ/mol)

isomer: enthalpy above the lowest of these (kJ/mol)
- C=C[C@@H](O/C=C\c1ccc(OC)cc1)C(C)=O: 0
- C=C[C@@H](O/C=C/c1ccc(OC)cc1)C(C)=O: 6

## C12H15Cl (±1 kJ/mol)

- CC(C)C/C=C/c1cccc(Cl)c1: 0
- CC(C)C/C=C\c1cccc(Cl)c1: 8

## C6H9NO2Si (±0.8 kJ/mol)

- CC#C/C=N\OC(=O)C[SiH3]: 0
- CC#C/C=N/OC(=O)C[SiH3]: 0

## C14H14ClNO3 (±3 kJ/mol)

- COC(=O)[C@H]1C[C@@H](/C=N/c2ccc(Cl)cc2C=O)C1: 0
- CC(=O)C1(OC(=O)c2cncc3c2C[C@@H]3Cl)CCC1: 37

## C7H7NO2 (±1.9 kJ/mol)

- CC(=O)/N=C/c1ccco1: 0
- N#CC/C=C/C(=O)CC=O: 34
- N#CCC(=O)/C=C/CC=O: 34
- C#CC/C=N/C(=O)CC=O: 161

## C10H16O (±0.9 kJ/mol)

- CC(C)[C@@H]1CCC=C[C@H]1C=O: 0
- CC(C)[C@@H]1CCC=C[C@@H]1C=O: 2

## C6H6FN (±0.8 kJ/mol)

- N#C/C(=C/F)C1CC1: 0
- N#C/C(=C\F)C1CC1: 1

## C8H10O2 (±0.8 kJ/mol)

- CC#C/C=C(\O)CC(C)=O: 0
- CC#C/C=C(/O)CC(C)=O: 3